# Bond dissociation enthalpy by substituent, calculated (isolated molecules, 298.15 K, ±2 kJ/mol)

substituent: molecule; product; bond dissociation enthalpy (kJ/mol)
- methylsulfinyl: CC(C)COC(=N)CS(C)=O; [CH2]C(C)C + CS(=O)CC(=N)[O]; 335.7
- H: CC(=N)OCC(C)C; CC(=N)[O] + [CH2]C(C)C; 338.0
- carboxy: CC(C)COC(=N)CC(=O)O; [CH2]C(C)C + N=C([O])CC(=O)O; 343.0
- 4-(trifluoromethyl)phenyl: CC(C)COC(=N)Cc1ccc(C(F)(F)F)cc1; [CH2]C(C)C + N=C([O])Cc1ccc(C(F)(F)F)cc1; 343.2
- 2-thienyl: CC(C)COC(=N)Cc1cccs1; [CH2]C(C)C + N=C([O])Cc1cccs1; 343.7
- ethynyl: C#CCC(=N)OCC(C)C; C#CCC(=N)[O] + [CH2]C(C)C; 349.3

- H: CSC(=O)C=O; CS[C]=O + [CH]=O; 283.3
- dihydroxyboryl: CSC(=O)C(=O)B(O)O; CS[C]=O + O=[C]B(O)O; 286.1
- carboxy: CSC(=O)C(=O)C(=O)O; CS[C]=O + O=[C]C(=O)O; 287.2
- propynyl: CC#CC(=O)C(=O)SC; CC#C[C]=O + CS[C]=O; 291.2
- methylthio: CSC(=O)C(=O)SC; CS[C]=O + CS[C]=O; 294.6
- 4-cyanophenyl: CSC(=O)C(=O)c1ccc(C#N)cc1; CS[C]=O + N#Cc1ccc([C]=O)cc1; 298.7
- ethyl: CCC(=O)C(=O)SC; CC[C]=O + CS[C]=O; 303.1

- H: CPOC(F)(F)F; C[P]OC(F)(F)F + [H]; 325.6
- isopropyl: CC(C)CPOC(F)(F)F; CC(C)C[P]OC(F)(F)F + [H]; 327.1
- 4-chlorophenyl: FC(F)(F)OPCc1ccc(Cl)cc1; FC(F)(F)O[P]Cc1ccc(Cl)cc1 + [H]; 328.2
- hydroxymethyl: OCCPOC(F)(F)F; OCC[P]OC(F)(F)F + [H]; 328.8
- 4-methoxyphenyl: COc1ccc(CPOC(F)(F)F)cc1; COc1ccc(C[P]OC(F)(F)F)cc1 + [H]; 329.1
- hydroxy: OCPOC(F)(F)F; OC[P]OC(F)(F)F + [H]; 331.7
- acetoxy: CC(=O)OCPOC(F)(F)F; CC(=O)OC[P]OC(F)(F)F + [H]; 342.2